Geometry (calculated, gas phase, Å, at the energy minimum)

24
C7H10O6S
H -2.765 -2.105 -1.952
H 1.516 -3.295 -2.831
C 0.900 -2.436 -2.571
C 1.418 3.625 3.683
H 0.809 1.977 0.177
H 2.178 4.387 3.558
H 0.855 -1.728 -3.392
O -0.245 1.625 3.301
C -0.566 0.473 0.712
C -0.679 -0.054 -0.664
O -1.534 -1.102 -0.693
C 0.357 2.040 2.344
O -1.204 -3.634 -3.520
H 0.487 4.061 4.034
O -0.661 -3.905 -1.104
H 1.744 2.863 4.386
O 1.234 3.051 2.383
H 1.267 -1.966 -1.665
H -1.139 -0.000 1.496
C -1.762 -1.684 -1.960
C 0.235 1.509 0.964
H -1.638 -0.966 -2.767
S -0.707 -3.102 -2.286
O -0.101 0.366 -1.633

Structure: COC(=O)/C=C/C(=O)OCS(C)(=O)=O

24
C7H10O6S
C 0.896 1.971 -0.833
H 2.900 0.890 -2.119
O -1.517 -3.434 -0.109
H 0.766 -1.094 1.189
H -2.625 -1.061 0.582
O 0.793 2.434 -1.938
H -0.902 2.813 2.047
C 0.345 2.658 0.371
H 2.663 -0.668 -1.266
C -0.595 2.210 1.205
S -0.729 -2.244 -0.214
O -1.280 0.367 -0.102
C -1.272 0.900 1.145
H -2.384 -0.943 -1.199
H 0.852 -2.872 1.332
H -0.492 -1.987 2.118
H 1.420 -0.066 -2.383
C 0.188 -2.012 1.272
O 0.164 -2.062 -1.319
H 0.752 3.648 0.530
C -1.913 -0.893 -0.221
C 2.180 0.216 -1.663
O -1.776 0.371 2.101
O 1.568 0.860 -0.528

Structure: COC(=O)/C=C\C(=O)OCS(C)(=O)=O

21
C6H10O4Si
O -0.736 0.187 0.649
H -0.017 2.562 -1.050
H -1.069 -3.092 0.478
Si 1.351 2.372 -0.537
H -2.982 0.535 1.928
C 0.785 -2.193 0.048
O -2.546 -1.136 0.778
H 2.174 3.537 -0.926
H -3.224 0.733 0.184
O 1.417 -0.338 -1.231
C -1.237 -0.910 0.605
H 1.300 -3.135 -0.082
H 3.180 0.754 -1.055
C 1.638 -0.974 -0.081
C -0.510 -2.175 0.367
C 2.156 0.894 -1.402
C -3.321 0.045 1.019
H -4.344 -0.295 1.123
H 1.350 2.234 0.925
H 2.172 1.058 -2.477
O 2.464 -0.662 0.737

Structure: COC(=O)/C=C\C(=O)OC[SiH3]